Reaction thermochemistry, calculated (isolated molecules, 298.15 K, ±1.8 to 5 kJ/mol)

| reaction | heat of reaction (kJ/mol) |
| --- | --- |
| O=C1CC1F + O -> OC1(O)CC1F | -84.7 |
| O=[N+]([O-])c1cccc(NCc2ccccc2)c1 + 3 [H][H] -> Nc1cccc(NCc2ccccc2)c1 + 2 O | -455.1 |
| C=C(C)C=CC(C)=O + [H][H] -> C=C(C)CCC(C)=O | -96.8 |
| O=C1CCC(CO)CC1F + ClCl -> O=C1CCC(Cl)(CO)CC1F + Cl | -138.2 |
| C=C(C)C(=C)C + ClCl -> C=C(C)C(=C)CCl + Cl | -111.3 |
| Cc1nsc(C(=O)Nc2cc(S(N)(=O)=O)ccc2O)n1 + ClCl -> NS(=O)(=O)c1ccc(O)c(NC(=O)c2nc(CCl)ns2)c1 + Cl | -98.8 |
| CC#CC1COC1=O + C -> C#CC1COC1=O + CC | 32.4 |
| CS(=O)(=O)C1CCCC(S(C)(=O)=O)O1 + ClCl -> CS(=O)(=O)C1CCC(Cl)C(S(C)(=O)=O)O1 + Cl | -120.1 |
| C=CC(=C)COC=Cc1ccc(OC)cc1 + Cl -> C=C(COC=Cc1ccc(OC)cc1)C(C)Cl | -55.1 |
| CCCNC(=O)NCC(N)=O + O -> CCCNC(=O)NCC(=O)O + N | 11.7 |
| CC(C)CNc1cccc(C(N)=O)c1 + O -> CC(C)CNc1cccc(C(=O)O)c1 + N | 1.7 |
| COc1ccc(CC(N)=S)cc1 + C -> CCc1ccc(OC)cc1 + NC=S | 37.2 |